## Heats of reaction, computed (gas phase, 298.15 K, machine-learned potential, ±0.8 kcal/mol)

reaction                                                                                         type                                ΔH (kcal/mol)  ΔG (kcal/mol)
CC(=O)Nc1cnc(C(C)C)cn1 + ClCl (chlorine) -> CC(C)c1cnc(NC(=O)CCl)cn1 + Cl (hydrogen chloride)    chlorination of a saturated carbon  -26.2          -25.0
CC(=O)Nc1cnc(C(C)C)cn1 + ClCl (chlorine) -> CC(=O)Nc1cnc(C(C)C)c(Cl)n1 + Cl (hydrogen chloride)  chlorination of the aromatic ring   -29.7          -29.1